## Conformers of CC(=O)[C@H](CF)CCN(C)C (computed, gas phase, atoms numbered as in the SMILES, hydrogens last, machine-learned potential, ±0.1 kcal/mol)

conformer: shape, energy above the lowest (kcal/mol)
- 1: C1-C2-C4-C5 -105°; C2-C4-C5-F6 60°; C2-C4-C7-C8 -77°; C4-C7-C8-N9 56°; C7-C8-N9-C10 75°, 0.00
- 2: C1-C2-C4-C5 -108°; C2-C4-C5-F6 63°; C2-C4-C7-C8 -55°; C4-C7-C8-N9 -48°; C7-C8-N9-C10 -66°, 0.95
- 3: C1-C2-C4-C5 -159°; C2-C4-C5-F6 173°; C2-C4-C7-C8 47°; C4-C7-C8-N9 -72°; C7-C8-N9-C10 -84°, 2.07
- 4: C1-C2-C4-C5 -6°; C2-C4-C5-F6 70°; C2-C4-C7-C8 78°; C4-C7-C8-N9 -54°; C7-C8-N9-C10 162°, 2.13
- 5: C1-C2-C4-C5 -76°; C2-C4-C5-F6 -62°; C2-C4-C7-C8 -62°; C4-C7-C8-N9 -49°; C7-C8-N9-C10 171°, 2.82